Enthalpies of isomers of C12H19NS2 (computed, isolated molecules, 298.15 K, machine-learned potential, ±0.2 kcal/mol)

| isomer | enthalpy above the lowest of these (kcal/mol) |
| --- | --- |
| C(=C/[C@@H]1N[C@@H]2CCCC[C@@H]2CS1)/[C@@H]1CS1 | 8.4 |
| C(=C/[C@@H]1N[C@@H]2CCCC[C@H]2CS1)/[C@@H]1CS1 | 0.0 |
| C(=C/[C@H]1CS1)/[C@@H]1N[C@@H]2CCCC[C@@H]2CS1 | 8.0 |
| C(=C/[C@H]1CS1)/[C@@H]1N[C@H]2CCCC[C@H]2CS1 | 8.4 |